Calculated conformers (isolated molecules, atoms numbered as in the SMILES, hydrogens last, machine-learned potential, ±0.4 kJ/mol)

NC(=O)C[C@H](N)CC1CC1:

conformer,shape,ΔE (kJ/mol)
1,H11-N1-C2-O3 -9°; N1-C2-C4-C5 -53°; C2-C4-C5-N6 70°; C4-C5-N6-H16 69°; C4-C5-C7-C8 -174°; hydrogen bond N1-H···N6 2.08 Å,0.0
2,H11-N1-C2-O3 -1°; N1-C2-C4-C5 35°; C2-C4-C5-N6 -69°; C4-C5-N6-H16 -64°; C4-C5-C7-C8 -178°; hydrogen bond N1-H···N6 2.04 Å,2.0
3,H11-N1-C2-O3 -9°; N1-C2-C4-C5 -51°; C2-C4-C5-N6 70°; C4-C5-N6-H16 -178°; C4-C5-C7-C8 -174°; hydrogen bond N1-H···N6 2.09 Å,2.7
4,H11-N1-C2-O3 180°; N1-C2-C4-C5 38°; C2-C4-C5-N6 -70°; C4-C5-N6-H16 -68°; C4-C5-C7-C8 -67°; hydrogen bond N1-H···N6 2.05 Å,3.8
5,H11-N1-C2-O3 3°; N1-C2-C4-C5 43°; C2-C4-C5-N6 -72°; C4-C5-N6-H16 173°; C4-C5-C7-C8 60°; hydrogen bond N1-H···N6 2.06 Å,4.0

C=CN1CC[C@H](S(C)(=O)=O)CC1=O:

conformer,shape,ΔE (kJ/mol)
1,C1-C2-N3-C4 -1°; C5-C6-S7-C8 179°,0.0
2,C1-C2-N3-C4 -1°; C5-C6-S7-C8 68°,4.1
3,C1-C2-N3-C4 7°; C5-C6-S7-C8 179°,7.7
4,C1-C2-N3-C4 -5°; C5-C6-S7-C8 -71°,9.7
5,C1-C2-N3-C4 6°; C5-C6-S7-C8 69°,11.0